**Isomers of C11H18N4O5S (calculated, isolated molecules, 298.15 K, from a machine-learned potential, ±0.9 kcal/mol)**

isomer: enthalpy above the lowest of these (kcal/mol)
CCC(C)(C)[C@@H](OC(=O)c1ncc(OC)nn1)S(N)(=O)=O: 0.0
COC(=O)[C@@H](CN)Oc1nc(NC2CC2)sc1OCNO: 42.9